# Proton affinities, computed (gas phase, 298.15 K, from a machine-learned potential, ±0.5 kcal/mol)

## CC(C)(C)C=CC(=O)O

ion formed: atom | proton affinity (kcal/mol)
- CC(C)(C)C=CC(O)=[OH+]: O | 200.0

## O=C(O)C=CBr

- OC(=[OH+])C=CBr: O | 192.9

## O=C(O)C=CC(=O)O

- O=C(O)C=CC(O)=[OH+]: O | 202.8

## O=C(O)C=CF

- OC(=[OH+])C=CF: O | 190.7

## C=CC(=O)OCB(O)O

- C=CC(=[OH+])OCB(O)O: O | 203.3
- C=CC(=O)[OH+]CB(O)O: O | 186.1

## C=CC(=O)OCBr

- C=CC(=[OH+])OCBr: O | 192.3
- C=CC(=O)[OH+]CBr: O | 172.2

## C=CC(=O)OCC

- C=CC(=[OH+])OCC: O | 200.4
- C=CC(=O)[OH+]CC: O | 180.7

## C=CC(=O)OCC(=C)C

- C=CC(=[OH+])OCC(=C)C: O | 203.3
- C=CC(=O)[OH+]CC(=C)C: O | 182.9

## C=CC(=O)OCC(=O)O

- C=CC(=[OH+])OCC(=O)O: O | 200.9
- C=CC(=O)[OH+]CC(=O)O: O | 182.7

## C=CC(=O)OCC(C)=O

- C=CC(=[OH+])OCC(C)=O: O | 204.8

## C=CC(=O)OCC(F)F

- C=CC(=[OH+])OCC(F)F: O | 193.3

## C=CC(=O)OCC(N)=O

- C=CC(=O)OCC(N)=[OH+]: O | 212.4